**Proton affinities, computed (isolated molecules, 298.15 K, machine-learned potential, ±0.5 kcal/mol)**

**COC1CCN(CN)C1**

ion formed	atom	proton affinity (kcal/mol)
COC1CC[NH+](CN)C1	N	237.0
COC1CCN(C[NH3+])C1	N	231.7

**CC(=O)NN1CCCC1**

ion formed	atom	proton affinity (kcal/mol)
CC(=O)N[NH+]1CCCC1	N	224.6
CC(=[OH+])NN1CCCC1	O	221.3

**CC(CO)C1CC1**

ion formed	atom	proton affinity (kcal/mol)
CC(C[OH2+])C1CC1	O	195.6

**C=C(C)COCOC**

ion formed	atom	proton affinity (kcal/mol)
C=C(C)COC[OH+]C	O	198.7
C=C(C)C[OH+]COC	O	196.8

**N#CC(S)NC(=O)c1ccccc1**

ion formed	atom	proton affinity (kcal/mol)
N#CC(S)NC(=[OH+])c1ccccc1	O	204.7

**C#CCC=CC(C)=O**

ion formed	atom	proton affinity (kcal/mol)
C#CCC=CC(C)=[OH+]	O	204.1